Conformers (computed, gas phase, atoms numbered as in the SMILES, hydrogens last, ±0.1 kcal/mol)

N#CC[C@@H]1CC[C@H]([C@H]2CO2)CC1:

| conformer | shape | ΔE (kcal/mol) |
| --- | --- | --- |
| 1 | C2-C3-C4-C5 -177°; C6-C7-C8-C9 93°; C3 on C4 axial; C8 on C7 equatorial | 0.00 |
| 2 | C2-C3-C4-C5 -178°; C6-C7-C8-C9 -140°; C3 on C4 axial; C8 on C7 equatorial | 0.25 |
| 3 | C2-C3-C4-C5 -60°; C6-C7-C8-C9 -143°; C3 on C4 axial; C8 on C7 equatorial | 0.34 |
| 4 | C2-C3-C4-C5 -58°; C6-C7-C8-C9 -25°; C3 on C4 axial; C8 on C7 equatorial | 0.83 |
| 5 | C2-C3-C4-C5 63°; C6-C7-C8-C9 93°; C3 on C4 axial; C8 on C7 equatorial | 1.58 |

NC(=O)CSSCF:

| conformer | shape | ΔE (kcal/mol) |
| --- | --- | --- |
| 1 | H9-N1-C2-O3 6°; N1-C2-C4-S5 27°; C2-C4-S5-S6 67°; C4-S5-S6-C7 86°; S5-S6-C7-F8 -74° | 0.00 |
| 2 | H9-N1-C2-O3 -166°; N1-C2-C4-S5 -80°; C2-C4-S5-S6 79°; C4-S5-S6-C7 83°; S5-S6-C7-F8 -76° | 0.20 |
| 3 | H9-N1-C2-O3 -170°; N1-C2-C4-S5 -83°; C2-C4-S5-S6 117°; C4-S5-S6-C7 -88°; S5-S6-C7-F8 81° | 0.29 |
| 4 | H9-N1-C2-O3 -163°; N1-C2-C4-S5 -105°; C2-C4-S5-S6 54°; C4-S5-S6-C7 77°; S5-S6-C7-F8 -77° | 0.31 |
| 5 | H9-N1-C2-O3 7°; N1-C2-C4-S5 36°; C2-C4-S5-S6 60°; C4-S5-S6-C7 89°; S5-S6-C7-F8 76° | 0.84 |

CC(C)(C)[C@H]1C[C@H](C(F)(F)F)OC1=O:

| conformer | shape | ΔE (kcal/mol) |
| --- | --- | --- |
| 1 | C1-C2-C5-C6 -69°; C6-C7-C8-F9 65° | 0.00 |
| 2 | C1-C2-C5-C6 65°; C6-C7-C8-F9 -57° | 1.02 |

COC(=O)CB(C)C:

| conformer | shape | ΔE (kcal/mol) |
| --- | --- | --- |
| 1 | C1-O2-C3-O4 -1°; O2-C3-C5-B6 -88°; C3-C5-B6-C7 -172° | 0.00 |
| 2 | C1-O2-C3-O4 -1°; O2-C3-C5-B6 -88°; C3-C5-B6-C7 -178° | 0.00 |
| 3 | C1-O2-C3-O4 -1°; O2-C3-C5-B6 -90°; C3-C5-B6-C7 176° | 0.01 |
| 4 | C1-O2-C3-O4 -1°; O2-C3-C5-B6 -86°; C3-C5-B6-C7 -179° | 0.69 |

CO[C@](O)(CC=O)C1CC1:

| conformer | shape | ΔE (kcal/mol) |
| --- | --- | --- |
| 1 | C1-O2-C3-O4 -61°; O2-C3-O4-H14 -68°; O2-C3-C5-C6 64°; C3-C5-C6-O7 32°; O2-C3-C8-C9 -96°; hydrogen bond O4-H···O7 1.92 Å | 0.00 |
| 2 | C1-O2-C3-O4 61°; O2-C3-O4-H14 71°; O2-C3-C5-C6 -175°; C3-C5-C6-O7 123°; O2-C3-C8-C9 -35° | 2.51 |
| 3 | C1-O2-C3-O4 58°; O2-C3-O4-H14 72°; O2-C3-C5-C6 -55°; C3-C5-C6-O7 -127°; O2-C3-C8-C9 32° | 2.56 |
| 4 | C1-O2-C3-O4 -27°; O2-C3-O4-H14 -69°; O2-C3-C5-C6 67°; C3-C5-C6-O7 22°; O2-C3-C8-C9 47°; hydrogen bond O4-H···O7 1.92 Å | 2.93 |
| 5 | C1-O2-C3-O4 65°; O2-C3-O4-H14 68°; O2-C3-C5-C6 81°; C3-C5-C6-O7 -131°; O2-C3-C8-C9 37° | 3.28 |

N#Cc1ccnc(O)c1:

| conformer | shape | ΔE (kcal/mol) |
| --- | --- | --- |
| 1 | N6-C7-O8-H12 0° | 0.00 |
| 2 | N6-C7-O8-H12 -180° | 4.93 |